## Enthalpies of homolysis, calculated (isolated molecules, 298.15 K, some bonds left out, ±0.5 kcal/mol)

### O=C(O)CC(=O)OP(=O)(O)O

bond: radicals formed | enthalpy of homolysis (kcal/mol)
C-C: O=[C]O + [CH2]C(=O)OP(=O)(O)O | 86.4
C-C: [CH2]C(=O)O + O=[C]OP(=O)(O)O | 89.9
C-H: O=C(O)[CH]C(=O)OP(=O)(O)O + hydrogen atom, [H] | 96.7
C-O: O=[C]CC(=O)O + [O]P(=O)(O)O | 102.2
C-O: O=[C]CC(=O)OP(=O)(O)O + hydroxyl radical, [OH] | 111.0
O-P: [O]C(=O)CC(=O)O + O=[P](O)O | 112.5
O-H: [O]C(=O)CC(=O)OP(=O)(O)O + hydrogen atom, [H] | 112.8
O-H: [O]P(=O)(O)OC(=O)CC(=O)O + hydrogen atom, [H] | 117.9
O-P: O=C(O)CC(=O)O[P](=O)O + hydroxyl radical, [OH] | 125.1

### CSN1CCOC(S)C1

C-S: methyl radical, [CH3] + [S]N1CCOC(S)C1 | 58.7
N-S: C[S] + SC1C[N]CCO1 | 62.5
C-S: CSN1C[CH]OCC1 + sulfanyl radical, [SH] | 74.0
S-H: CSN1CCOC([S])C1 + hydrogen atom, [H] | 88.2
C-H: CSN1[CH]C(S)OCC1 + hydrogen atom, [H] | 92.5
C-H: CSN1[CH]COC(S)C1 + hydrogen atom, [H] | 94.1
C-H: CSN1CCO[C](S)C1 + hydrogen atom, [H] | 95.1
C-H: [CH2]SN1CCOC(S)C1 + hydrogen atom, [H] | 95.6
C-H: CSN1C[CH]OC(S)C1 + hydrogen atom, [H] | 97.8

### NC(=O)c1cc[nH]c1Cl

N-H: NC(=O)C1=C(Cl)[N]C=C1 + hydrogen atom, [H] | 91.5
C-N: amino radical, [NH2] + O=[C]c1cc[nH]c1Cl | 98.0
C-Cl: NC(=O)c1[c][nH]cc1 + chlorine atom, [Cl] | 101.2
C-C: N[C]=O + Clc1[c]cc[nH]1 | 109.9
N-H: [NH]C(=O)c1cc[nH]c1Cl + hydrogen atom, [H] | 111.6
C-H: NC(=O)c1[c]c[nH]c1Cl + hydrogen atom, [H] | 120.3
C-H: NC(=O)c1c[c][nH]c1Cl + hydrogen atom, [H] | 120.4

### CC(=O)OC1CCCC(C=O)N1

C-C: CC(=O)OC1CCC[CH]N1 + formyl radical, [CH]=O | 76.0
C-H: CC(=O)OC1CCCC([C]=O)N1 + hydrogen atom, [H] | 89.4
C-O: CC([O])=O + O=CC1CCC[CH]N1 | 89.6
C-C: methyl radical, [CH3] + O=[C]OC1CCCC(C=O)N1 | 93.3
C-H: CC(=O)O[C]1CCCC(C=O)N1 + hydrogen atom, [H] | 96.7
N-H: CC(=O)OC1CCCC(C=O)[N]1 + hydrogen atom, [H] | 98.5
C-H: [CH2]C(=O)OC1CCCC(C=O)N1 + hydrogen atom, [H] | 99.0
C-H: CC(=O)OC1C[CH]CC(C=O)N1 + hydrogen atom, [H] | 99.8
C-O: acetyl radical, C[C]=O + [O]C1CCCC(C=O)N1 | 100.8
C-H: CC(=O)OC1[CH]CCC(C=O)N1 + hydrogen atom, [H] | 101.3